# Tautomers, computed (isolated molecules, 298.15 K, ±0.016 eV)

tautomer A,tautomer B,ΔH (A to B) (eV),ΔG (A to B) (eV)
C#CCNC(=O)OC,C#CCN=C(O)OC,0.815,0.861